Relaxed molecules: calculated positions (Å); atoms in no particular order

atom  x (Å)   y (Å)   z (Å)
C1    2.858   1.008   -0.219
C2    2.013   0.025   0.551
H3    2.402   1.433   -1.100
N4    -0.947  -0.597  -1.274
H5    -3.461  0.975   1.258
C6    -1.510  -0.755  -0.051
H7    4.065   -0.790  0.281
C8    -0.492  -0.553  0.861
C9    3.193   -0.450  -0.257
C10   0.650   -0.273  0.082
H11   2.124   0.023   1.626
H12   -1.407  -0.698  -2.160
H13   -3.696  1.130   -0.503
N14   0.361   -0.307  -1.221
H15   -0.571  -0.608  1.932
C16   -3.883  0.513   0.371
H17   3.499   1.668   0.346
H18   2.958   -0.986  -1.164
H19   -4.956  0.387   0.502
S20   -3.198  -1.147  0.141

Bonds of each atom but hydrogen, with their lengths:
C1: C2 1.508, H3 1.079, C9 1.496, H17 1.080
C2: C1 1.508, C9 1.507, C10 1.472, H11 1.081
N4: C6 1.356, H12 1.003, N14 1.341
C6: N4 1.356, C8 1.382, S20 1.744
C8: C6 1.382, C10 1.410, H15 1.075
C9: C1 1.496, C2 1.507, H7 1.080, H18 1.079
C10: C2 1.472, C8 1.410, N14 1.335
N14: N4 1.341, C10 1.335
C16: H5 1.085, H13 1.086, H19 1.088, S20 1.810
S20: C6 1.744, C16 1.810

Aromatic bonds: N4:C6, N4:N14, C6:C8, C8:C10, C10:N14

SMILES: CSc1cc(C2CC2)n[nH]1

Atoms in the order of the SMILES: C16, S20, C6, C8, C10, C2, C1, C9, N14, N4

---

atom  x (Å)   y (Å)   z (Å)
H1    0.912   1.263   2.366
O2    1.677   2.359   0.285
C3    -1.201  0.192   -0.026
H4    -1.953  0.243   0.764
H5    -1.910  -1.741  -0.625
C6    -0.010  -1.421  -1.584
H7    1.889   3.056   -0.339
H8    0.078   -0.302  2.245
C9    0.705   0.413   1.718
C10   0.042   0.874   0.457
H11   -0.431  -0.952  -2.473
H12   1.664   -0.056  1.495
H13   -0.546  -1.804  0.466
H14   0.172   -2.471  -1.810
N15   0.492   1.827   -0.267
H16   0.951   -0.945  -1.388
C17   -0.952  -1.272  -0.397
H18   -1.582  0.738   -0.888

Bonds of each atom but hydrogen, with their lengths:
O2: H7 0.959, N15 1.411
C3: H4 1.092, C10 1.498, C17 1.531, H18 1.089
C6: H11 1.090, H14 1.089, H16 1.090, C17 1.523
C9: H1 1.089, H8 1.087, C10 1.497, H12 1.091
C10: C3 1.498, C9 1.497, N15 1.279
N15: O2 1.411, C10 1.279
C17: C3 1.531, H5 1.091, C6 1.523, H13 1.092

Double bond: C10=N15

SMILES: CCC/C(C)=N/O

Atoms in the order of the SMILES: C6, C17, C3, C10, C9, N15, O2